Computed positions (Å), relaxed molecules. Atoms in the order of the SMILES, hydrogens last

CO/N=C/C=C\CO:

Double bonds: N3=C4, C5=C6

C1: at (0.308, 1.629, -2.378)
O2: at (-0.833, 1.231, -1.630)
N3: at (-0.399, 0.623, -0.460)
C4: at (-1.388, 0.297, 0.288)
C5: at (-1.182, -0.383, 1.561)
C6: at (-0.157, -1.192, 1.869)
C7: at (0.963, -1.557, 0.933)
O8: at (1.923, -0.524, 0.802)
H9: at (-0.080, 2.095, -3.278)
H10: at (0.917, 0.764, -2.637)
H11: at (0.904, 2.346, -1.816)
H12: at (-2.397, 0.554, -0.025)
H13: at (-1.953, -0.212, 2.301)
H14: at (-0.132, -1.609, 2.868)
H15: at (1.497, -2.423, 1.317)
H16: at (0.545, -1.820, -0.043)
H17: at (1.464, 0.181, 0.328)

COS(=O)(=O)c1cccc(-c2ccc(N)cc2)c1:

Double bonds: S3=O4, S3=O5
Aromatic bonds: C6:C7, C6:C18, C7:C8, C8:C9, C9:C10, C10:C18, C11:C12, C11:C17, C12:C13, C13:C14, C14:C16, C16:C17

C1: at (3.732, 1.779, -0.901)
O2: at (3.378, 2.911, -0.087)
S3: at (1.864, 3.365, -0.128)
O4: at (1.833, 4.570, 0.617)
O5: at (1.404, 3.306, -1.477)
C6: at (1.060, 2.098, 0.785)
C7: at (1.192, 2.081, 2.171)
C8: at (0.570, 1.062, 2.879)
C9: at (-0.168, 0.089, 2.211)
C10: at (-0.302, 0.106, 0.820)
C11: at (-1.088, -0.924, 0.113)
C12: at (-1.844, -0.603, -1.016)
C13: at (-2.583, -1.566, -1.685)
C14: at (-2.583, -2.893, -1.247)
N15: at (-3.367, -3.852, -1.884)
C16: at (-1.830, -3.222, -0.119)
C17: at (-1.097, -2.251, 0.547)
C18: at (0.330, 1.131, 0.108)
H19: at (4.803, 1.661, -0.774)
H20: at (3.486, 1.977, -1.939)
H21: at (3.214, 0.888, -0.549)
H22: at (1.754, 2.857, 2.670)
H23: at (0.645, 1.032, 3.956)
H24: at (-0.671, -0.680, 2.781)
H25: at (-1.876, 0.419, -1.367)
H26: at (-3.173, -1.289, -2.548)
H27: at (-3.574, -3.652, -2.847)
H28: at (-3.053, -4.799, -1.760)
H29: at (-1.814, -4.245, 0.233)
H30: at (-0.502, -2.538, 1.405)
H31: at (0.262, 1.180, -0.969)

O=CN1C[C@@H]1[SiH3]:

Double bond: O1=C2

O1: at (-1.816, -1.317, 0.205)
C2: at (-0.746, -1.646, -0.248)
N3: at (0.072, -0.816, -0.996)
C4: at (1.365, -0.381, -0.507)
C5: at (0.225, 0.593, -0.652)
Si6: at (-0.582, 1.348, 0.862)
H7: at (-0.351, -2.667, -0.166)
H8: at (2.164, -0.381, -1.234)
H9: at (1.642, -0.680, 0.498)
H10: at (0.273, 1.223, -1.533)
H11: at (-1.997, 1.671, 0.637)
H12: at (0.158, 2.603, 1.119)
H13: at (-0.404, 0.451, 2.017)